Enthalpies of homolysis, computed (gas phase, 298.15 K, ±2 kJ/mol)

CC(=O)C(O)S(C)(=O)=O

bond: radicals formed | enthalpy of homolysis (kJ/mol)
C-S: CC(=O)[CH]O + C[S](=O)=O | 216
C-S: CC(=O)C(O)[S](=O)=O + [CH3] | 298
C-C: C[C]=O + CS(=O)(=O)[CH]O | 327
C-H: CC(=O)[C](O)S(C)(=O)=O + [H] | 362
C-C: [CH3] + CS(=O)(=O)C(O)[C]=O | 382
C-O: CC(=O)[CH]S(C)(=O)=O + [OH] | 396
C-H: [CH2]C(=O)C(O)S(C)(=O)=O + [H] | 401
C-H: [CH2]S(=O)(=O)C(O)C(C)=O + [H] | 439
O-H: CC(=O)C([O])S(C)(=O)=O + [H] | 450

C=CC(CC(C=C)c1ccc(C)cc1)SC

C-S: C=C[CH]CC(C=C)c1ccc(C)cc1 + C[S] | 254
C-C: [CH2]C(C=C)SC + C=C[CH]c1ccc(C)cc1 | 285
C-C: C=C[CH]SC + [CH2]C(C=C)c1ccc(C)cc1 | 308
C-S: C=CC([S])CC(C=C)c1ccc(C)cc1 + [CH3] | 314
C-H: C=C[C](CC(C=C)SC)c1ccc(C)cc1 + [H] | 338
C-H: C=C[C](CC(C=C)c1ccc(C)cc1)SC + [H] | 342
C-C: C=CC(C[CH]c1ccc(C)cc1)SC + [CH]=C | 370
C-C: C=C[CH]CC(C=C)SC + Cc1cc[c]cc1 | 373
C-H: [CH2]c1ccc(C(C=C)CC(C=C)SC)cc1 + [H] | 374
C-H: [CH2]SC(C=C)CC(C=C)c1ccc(C)cc1 + [H] | 395
C-C: [CH]=C + C=CC(C[CH]SC)c1ccc(C)cc1 | 397
C-H: C=CC([CH]C(C=C)c1ccc(C)cc1)SC + [H] | 414
C-C: C=CC(CC(C=C)c1cc[c]cc1)SC + [CH3] | 432
C-H: C=[C]C(CC(C=C)SC)c1ccc(C)cc1 + [H] | 451
C-H: C=[C]C(CC(C=C)c1ccc(C)cc1)SC + [H] | 457
C-H: [CH]=CC(CC(C=C)SC)c1ccc(C)cc1 + [H] | 463
C-H: [CH]=CC(CC(C=C)c1ccc(C)cc1)SC + [H] | 466
C-H: C=CC(CC(C=C)c1[c]cc(C)cc1)SC + [H] | 469
C-H: C=CC(CC(C=C)c1c[c]c(C)cc1)SC + [H] | 469

COC(=O)c1cc(Cl)n[nH]1

C-O: [CH3] + [O]C(=O)c1cc(Cl)n[nH]1 | 382
C-H: [CH2]OC(=O)c1cc(Cl)n[nH]1 + [H] | 417
C-Cl: COC(=O)c1c[c]n[nH]1 + [Cl] | 417
C-O: C[O] + O=[C]c1cc(Cl)n[nH]1 | 429
N-H: COC(=O)C1=CC(Cl)=N[N]1 + [H] | 455
C-C: CO[C]=O + Clc1c[c][nH]n1 | 480
C-H: COC(=O)c1[c]c(Cl)n[nH]1 + [H] | 514

O=S(=O)(CF)NCc1ccccc1

C-S: O=[S](=O)NCc1ccccc1 + [CH2]F | 295
N-S: O=[S](=O)CF + [NH]Cc1ccccc1 | 324
C-N: [NH]S(=O)(=O)CF + [CH2]c1ccccc1 | 336
C-H: O=S(=O)(CF)N[CH]c1ccccc1 + [H] | 354
C-C: [CH2]NS(=O)(=O)CF + [c]1ccccc1 | 413
C-H: O=S(=O)([CH]F)NCc1ccccc1 + [H] | 421
N-H: O=S(=O)(CF)[N]Cc1ccccc1 + [H] | 433
C-F: [CH2]S(=O)(=O)NCc1ccccc1 + [F] | 457
C-H: O=S(=O)(CF)NCc1c[c]ccc1 + [H] | 473
C-H: O=S(=O)(CF)NCc1cc[c]cc1 + [H] | 473
C-H: O=S(=O)(CF)NCc1[c]cccc1 + [H] | 475

C#CC1CCCC1=O

C-H: C#C[C]1CCCC1=O + [H] | 341
C-H: C#CC1CC[CH]C1=O + [H] | 384
C-H: C#CC1C[CH]CC1=O + [H] | 413
C-H: C#CC1[CH]CCC1=O + [H] | 419
C-C: [C]#C + O=C1[CH]CCC1 | 480
C-H: [C]#CC1CCCC1=O + [H] | 558

CC(=O)OC(=O)CB(O)O

C-C: CC(=O)O[C]=O + [CH2]B(O)O | 376
C-O: CC([O])=O + O=[C]CB(O)O | 378
C-O: C[C]=O + [O]C(=O)CB(O)O | 379
C-C: [CH3] + O=[C]OC(=O)CB(O)O | 381
C-H: CC(=O)OC(=O)[CH]B(O)O + [H] | 391
C-H: [CH2]C(=O)OC(=O)CB(O)O + [H] | 410
C-B: [CH2]C(=O)OC(C)=O + O[B]O | 434
O-H: CC(=O)OC(=O)CB([O])O + [H] | 488
B-O: CC(=O)OC(=O)C[B]O + [OH] | 625

FC(F)C1(Cl)NCCC1CNc1ccc2cnnnc2c1

C-N: [CH2]C1CCNC1(Cl)C(F)F + [NH]c1ccc2cnnnc2c1 | 328
C-Cl: FC(F)[C]1NCCC1CNc1ccc2cnnnc2c1 + [Cl] | 329
C-C: FC(F)C1(Cl)[CH]CCN1 + [CH2]Nc1ccc2cnnnc2c1 | 332
C-C: F[CH]F + Cl[C]1NCCC1CNc1ccc2cnnnc2c1 | 370
C-H: FC(F)C1(Cl)NCCC1[CH]Nc1ccc2cnnnc2c1 + [H] | 383
N-H: FC(F)C1(Cl)NCCC1C[N]c1ccc2cnnnc2c1 + [H] | 386
C-H: FC(F)C1(Cl)N[CH]CC1CNc1ccc2cnnnc2c1 + [H] | 389
C-H: FC(F)C1(Cl)NCC[C]1CNc1ccc2cnnnc2c1 + [H] | 398
C-H: FC(F)C1(Cl)NC[CH]C1CNc1ccc2cnnnc2c1 + [H] | 410
N-H: FC(F)C1(Cl)[N]CCC1CNc1ccc2cnnnc2c1 + [H] | 415
C-H: F[C](F)C1(Cl)NCCC1CNc1ccc2cnnnc2c1 + [H] | 425
C-N: [NH]CC1CCNC1(Cl)C(F)F + [c]1ccc2cnnnc2c1 | 436
C-H: FC(F)C1(Cl)NCCC1CNc1ccc2[c]nnnc2c1 + [H] | 438
C-H: FC(F)C1(Cl)NCCC1CNc1c[c]c2cnnnc2c1 + [H] | 475
C-H: FC(F)C1(Cl)NCCC1CNc1[c]cc2cnnnc2c1 + [H] | 476
C-H: FC(F)C1(Cl)NCCC1CNc1[c]c2nnncc2cc1 + [H] | 482
C-F: [F] + F[CH]C1(Cl)NCCC1CNc1ccc2cnnnc2c1 | 500

[N-]=[N+]=NC=CC1CCC1

C-H: [N-]=[N+]=NC=C[C]1CCC1 + [H] | 343
C-N: [N]=[N+]=[N-] + [CH]=CC1CCC1 | 362
C-H: [N-]=[N+]=NC=CC1C[CH]C1 + [H] | 421
C-H: [N-]=[N+]=NC=CC1[CH]CC1 + [H] | 422
C-C: [CH]=CN=[N+]=[N-] + [CH]1CCC1 | 436
C-H: [N-]=[N+]=N[C]=CC1CCC1 + [H] | 454
C-H: [N-]=[N+]=NC=[C]C1CCC1 + [H] | 463